Reaction enthalpies from bond strengths (calculated, gas phase, 298.15 K, bond dissociation enthalpies in kJ/mol, from a machine-learned potential, ±3 kJ/mol)

CCC1CCN(c2ccccc2)C(=O)C1 + ClCl -> Cl + CC(Cl)C1CCN(c2ccccc2)C(=O)C1; broken H-C in CCC1CCN(c2ccccc2)C(=O)C1 414.3, Cl-Cl in ClCl 242.0; formed H-Cl in Cl 431.1, C-Cl in CC(Cl)C1CCN(c2ccccc2)C(=O)C1 356.7; ΔH 656.3 - 787.8 = -131.5 kJ/mol

NC(=O)c1cccc(C(=O)OCC(=O)O)c1 + [H][H] -> N + O=Cc1cccc(C(=O)OCC(=O)O)c1; broken N-C in NC(=O)c1cccc(C(=O)OCC(=O)O)c1 413.8, H-H in [H][H] 435.4; formed N-H in N 448.6, C-H in O=Cc1cccc(C(=O)OCC(=O)O)c1 381.8; ΔH 849.2 - 830.4 = 18.8 kJ/mol